Bonds broken and formed (computed, isolated molecules, 298.15 K, bond dissociation enthalpies in kJ/mol, from a machine-learned potential, ±2 kJ/mol):

N#CN1CCC(C(F)(F)F)CC1 + ClCl -> N#CN1CCC(C(F)(F)F)C(Cl)C1 + Cl
Broken: C-H in N#CN1CCC(C(F)(F)F)CC1 425.8, Cl-Cl in ClCl 242.0
Formed: C-Cl in N#CN1CCC(C(F)(F)F)C(Cl)C1 345.2, H-Cl in Cl 431.1
ΔH = 667.8 - 776.3 = -108.5 kJ/mol

C=NOC(=O)CCF + N -> NCF + C=NOC(C)=O
Broken: C-C in C=NOC(=O)CCF 368.1, N-H in N 448.6
Formed: C-N in NCF 401.0, C-H in C=NOC(C)=O 413.3
ΔH = 816.7 - 814.3 = 2.4 kJ/mol

CSCC(N)CC(C)(C)C + BrBr -> CSCC(N)CBr + CC(C)(C)Br
Broken: C-C in CSCC(N)CC(C)(C)C 354.7, Br-Br in BrBr 192.5
Formed: C-Br in CSCC(N)CBr 301.0, C-Br in CC(C)(C)Br 297.3
ΔH = 547.2 - 598.3 = -51.1 kJ/mol